Computed electron affinities of radicals (gas phase, 298.15 K, machine-learned potential, ±1.8 kJ/mol):

{"radical": "COCC[CH]C#N", "anion": "COCC[CH-]C#N", "electron_affinity_kj_per_mol": 143}